A relaxed molecule: calculated positions (pm); atoms in the order of the SMILES, hydrogens last

{"atoms": ["N", "C", "C", "C", "C", "C", "C", "C", "C", "Br", "H", "H", "H", "H", "H", "H", "H", "H", "H", "H"],
 "positions": [[-313.3, 32.0, -248.8], [-242.9, 81.5, -171.6], [-152.8, 138.5, -71.4], [-79.4, 29.0, 6.6], [4.2, 89.1, 116.2], [121.5, 38.8, 155.1], [183.3, -83.2, 94.0], [85.1, -159.0, 5.4], [2.1, -65.6, -80.9], [121.1, 33.0, -202.3], [-81.3, 203.7, -121.4], [-211.7, 199.2, -2.6], [-156.6, -34.4, 52.1], [-35.2, 177.5, 165.1], [176.5, 88.7, 233.8], [270.9, -53.4, 35.9], [219.9, -149.2, 172.8], [137.3, -231.2, -57.3], [14.7, -214.6, 68.0], [-62.9, -120.4, -148.6]]}

Bonds of each atom but hydrogen, with their lengths:
N1: C2 115.6
C2: N1 115.6, C3 146.3
C3: C2 146.3, C4 153.2, H11 108.9, H12 109.0
C4: C3 153.2, C5 150.4, C9 152.5, H13 109.8
C5: C4 150.4, C6 133.4, H14 108.4
C6: C5 133.4, C7 149.8, H15 108.2
C7: C6 149.8, C8 152.4, H16 109.3, H17 109.1
C8: C7 152.4, C9 151.9, H18 108.9, H19 109.4
C9: C4 152.5, C8 151.9, Br10 196.5, H20 108.7
Br10: C9 196.5

Double bond: C5=C6
Triple bond: N1#C2

SMILES: N#CC[C@@H]1C=CCC[C@@H]1Br